Reaction enthalpies from bond strengths (computed, isolated molecules, 298.15 K, bond dissociation enthalpies in kJ/mol, from a machine-learned potential, ±1.9 kJ/mol)

O=C(CBr)OCS + hydrogen sulfide (S) → O=C(CS)OCS + hydrogen bromide (Br): ΔH -10.7 kJ/mol
  broken: C-Br in O=C(CBr)OCS 261.8, S-H in hydrogen sulfide (S) 380.5
  formed: C-S in O=C(CS)OCS 288.3, Br-H in hydrogen bromide (Br) 364.7